A relaxed molecule: calculated positions (Å); atoms in the order of the SMILES, hydrogens last

Positions:
C1 1.11 -3.40 -0.03
C2 0.32 -2.21 -0.29
C3 -0.35 -1.23 -0.50
C4 -1.14 -0.02 -0.73
C5 -0.46 1.19 -0.15
N6 0.46 1.87 -0.71
O7 0.80 1.36 -1.96
C8 -0.90 1.66 1.22
N9 -0.17 2.67 1.75
O10 -1.84 1.13 1.77
H11 2.16 -3.23 -0.28
H12 1.05 -3.69 1.01
H13 0.76 -4.24 -0.64
H14 -1.28 0.14 -1.80
H15 -2.11 -0.11 -0.25
H16 1.49 1.97 -2.25
H17 -0.47 3.05 2.62
H18 0.56 3.10 1.21

Bonds of each atom but hydrogen, with their lengths:
C1: C2 1.45, H11 1.09, H12 1.08, H13 1.10
C2: C1 1.45, C3 1.21
C3: C2 1.21, C4 1.46
C4: C3 1.46, C5 1.50, H14 1.09, H15 1.09
C5: C4 1.50, N6 1.27, C8 1.51
N6: C5 1.27, O7 1.39
O7: N6 1.39, H16 0.97
C8: C5 1.51, N9 1.35, O10 1.21
N9: C8 1.35, H17 1.00, H18 1.00
O10: C8 1.21

Double bonds: C5=N6, C8=O10
Triple bond: C2#C3

SMILES: CC#CC/C(=N\O)C(N)=O